Calculated positions (Å), relaxed molecules. Atoms in no particular order

atom x y z
C1 1.958 -1.894 0.057
C2 0.508 -1.363 0.155
H3 -1.472 0.013 1.171
H4 -2.727 3.621 0.334
C5 0.246 0.102 -0.131
H6 0.915 0.696 0.501
H7 0.800 -1.049 2.292
H8 -2.715 2.523 -1.071
H9 1.594 0.191 -1.795
H10 0.693 2.443 -1.368
H11 2.666 -1.103 0.310
H12 1.309 -3.771 0.972
H13 -0.429 -2.298 2.004
C14 0.540 0.415 -1.592
C15 -1.355 1.983 0.457
H16 -1.884 0.150 -0.534
C17 0.486 -1.851 1.622
H18 2.450 -2.911 2.022
C19 -2.660 2.585 0.016
C20 1.664 -2.788 1.280
H21 -3.495 2.013 0.421
O22 -0.496 2.641 1.004
H23 -0.057 -0.255 -2.218
C24 -1.183 0.494 0.230
H25 -0.155 -1.988 -0.450
N26 0.159 1.786 -1.925
H27 2.273 -2.372 -0.868
H28 0.367 1.983 -2.895

Bonds of each atom but hydrogen, with their lengths:
C1: C2 1.547, H11 1.091, C20 1.543, H27 1.088
C2: C1 1.547, C5 1.515, C17 1.546, H25 1.094
C5: C2 1.515, H6 1.095, C14 1.523, C24 1.525
C14: C5 1.523, H9 1.096, H23 1.094, N26 1.461
C15: C19 1.503, O22 1.212, C24 1.516
C17: C2 1.546, H7 1.091, H13 1.088, C20 1.544
C19: H4 1.086, H8 1.090, C15 1.503, H21 1.090
C20: C1 1.543, H12 1.090, C17 1.544, H18 1.088
O22: C15 1.212
C24: H3 1.096, C5 1.525, C15 1.516, H16 1.092
N26: H10 1.013, C14 1.461, H28 1.011

Double bond: C15=O22

SMILES: CC(=O)C[C@H](CN)C1CCC1

Atoms in the order of the SMILES: C19, C15, O22, C24, C5, C14, N26, C2, C1, C20, C17

---

atom x y z
C1 -1.950 2.769 -0.186
C2 -1.226 1.659 1.819
C3 -0.512 0.790 -0.430
H4 0.315 -0.502 1.028
H5 -1.958 2.842 -1.266
C6 -2.658 3.692 0.575
H7 -3.211 4.481 0.086
H8 -1.921 2.503 3.657
C9 -1.932 2.579 2.579
H10 -0.586 0.975 -1.497
C11 1.605 -2.228 -0.581
C12 -2.652 3.599 1.961
N13 4.124 -5.694 -2.929
H14 -3.202 4.314 2.557
H15 2.141 -2.855 -2.584
C16 2.979 -4.172 -1.181
H17 -0.672 0.877 2.319
H18 1.716 -2.464 0.472
C19 2.252 -3.093 -1.533
C20 3.607 -5.007 -2.151
C21 -1.226 1.738 0.421
H22 0.769 -0.934 -2.010
C23 0.874 -1.155 -0.952
H24 3.115 -4.443 -0.143
C25 0.211 -0.274 -0.026

Bonds of each atom but hydrogen, with their lengths:
C1: H5 1.082, C6 1.390, C21 1.398
C2: C9 1.387, H17 1.081, C21 1.400
C3: H10 1.085, C21 1.460, C25 1.348
C6: C1 1.390, H7 1.080, C12 1.389
C9: C2 1.387, H8 1.081, C12 1.393
C11: H18 1.085, C19 1.440, C23 1.350
C12: C6 1.389, C9 1.393, H14 1.081
N13: C20 1.160
C16: C19 1.348, C20 1.426, H24 1.081
C19: C11 1.440, H15 1.083, C16 1.348
C20: N13 1.160, C16 1.426
C21: C1 1.398, C2 1.400, C3 1.460
C23: C11 1.350, H22 1.086, C25 1.440
C25: C3 1.348, H4 1.083, C23 1.440

Double bonds: C3=C25, C11=C23, C16=C19
Triple bond: N13#C20
Aromatic bonds: C1:C6, C1:C21, C2:C9, C2:C21, C6:C12, C9:C12

SMILES: N#C/C=C/C=C/C=C/c1ccccc1

Atoms in the order of the SMILES: N13, C20, C16, C19, C11, C23, C25, C3, C21, C1, C6, C12, C9, C2